## Electron affinities of radicals, computed (isolated molecules, 298.15 K, ±2 kJ/mol)

radical: anion | electron affinity (kJ/mol)
- CSc1ccc2cc([NH])oc2c1: CSc1ccc2cc([NH-])oc2c1 | 193